Reaction energies (calculated, isolated molecules, 298.15 K, from a machine-learned potential, ±0.8 kcal/mol):

reaction	type	reaction enthalpy (kcal/mol)
CN(C)CC(=O)Nc1ccccc1 + C = CCN(C)C + O=CNc1ccccc1	exchange of groups with methane	11.6
CN(C)CC(=O)Nc1ccccc1 + ClCl = CN(C)CC(=O)Nc1ccccc1Cl + Cl	chlorination of the aromatic ring	-30.2
CS(=O)(=O)C1CCCC([N+](=O)[O-])N1 + 3 [H][H] = CS(=O)(=O)C1CCCC(N)N1 + 2 O	reduction of the nitro group with hydrogen	-107.7
CS(=O)(=O)C1CCCC([N+](=O)[O-])N1 + ClCl = CS(=O)(=O)C1CCCC(Cl)([N+](=O)[O-])N1 + Cl	chlorination of a saturated carbon	-30.3